**Electron affinities of radicals (computed, isolated molecules, 298.15 K, machine-learned potential, ±0.03 eV)**

radical: anion | electron affinity (eV)
- CC1CC[C](C=O)CC1: CC1CC[C-](C=O)CC1 | 1.621
- CS(=O)(=O)[C](NC(=O)c1ccccc1)C(N)=O: CS(=O)(=O)[C-](NC(=O)c1ccccc1)C(N)=O | 2.752
- [CH2]S(=O)(=O)C(NC(=O)c1ccccc1)C(N)=O: [CH2-]S(=O)(=O)C(NC(=O)c1ccccc1)C(N)=O | 2.847
- CS(=O)(=O)C(NC(=O)c1ccccc1)C([NH])=O: CS(=O)(=O)C(NC(=O)c1ccccc1)C([NH-])=O | 3.815
- CS(=O)(=O)C([N]C(=O)c1ccccc1)C(N)=O: CS(=O)(=O)C([N-]C(=O)c1ccccc1)C(N)=O | 4.061